Deprotonation enthalpies of NCc1cccc(C(=O)OC[N+](=O)[O-])c1 (computed, gas phase, 298.15 K, ±3 kJ/mol):

ion formed: atom | deprotonation enthalpy (kJ/mol)
NCc1cccc(C(=O)O[CH-][N+](=O)[O-])c1: C | 1464.6
[NH-]Cc1cccc(C(=O)OC[N+](=O)[O-])c1: N | 1598.4